Calculated positions (Å) and forces (kJ/mol/Å, ±0.9), one bond to hydrogen stretched or pressed. Atoms in the order of the SMILES, hydrogens last

molecule	bond	relaxed length (Å)	length (Å)	force on H, away from its neighbour (kJ/mol/Å)	energy above the relaxed shape (kJ/mol)
C#CC[C@H]1C(=O)N[C@H]1Cl	C1–H10	1.061	1.273	-461.6	59.2
C[Si](C)(C)[C@H](F)C[SiH3]	Si8–H21	1.473	1.620	-190.7	15.6
C=C[C@H](CC#N)OC/C=C\c1ccccc1	C4–H21	1.089	1.198	-257.0	15.6
BCC(F)F	B1–H6	1.191	1.309	-203.7	13.3
COC/C=C(\O)COC	C7–H17	1.097	1.207	-242.7	14.9
O[C@@H](C[SiH3])[C@H](O)Cc1ccccc1	Si4–H19	1.474	1.297	472.3	36.4
CS(=O)(=O)C=N	C1–H8	1.087	1.195	-262.0	15.7
C=C(C)C/C(=N\O)c1ccncc1	C3–H16	1.087	1.196	-257.8	15.5

# C#CC[C@H]1C(=O)N[C@H]1Cl

{"atoms": ["C", "C", "C", "C", "C", "O", "N", "C", "Cl", "H", "H", "H", "H", "H", "H"],
 "positions": [[-0.415, -2.058, 2.374], [-0.128, -1.703, 1.259], [0.23, -1.231, -0.076], [0.559, 0.25, -0.081], [0.882, 0.876, -1.448], [1.655, 0.656, -2.335], [-0.087, 1.837, -1.264], [-0.585, 1.302, -0.026], [-2.247, 0.654, -0.138], [-0.725, -2.446, 3.546], [-0.583, -1.437, -0.772], [1.109, -1.769, -0.437], [1.333, 0.474, 0.653], [-0.461, 2.545, -1.874], [-0.59, 1.985, 0.815]],
 "forces": [[-114.5, -143.4, 436.2], [2.0, 2.1, -9.3], [2.3, 1.3, -3.8], [0.0, -0.3, 3.5], [0.3, 0.0, -2.5], [0.1, -0.2, 0.7], [-0.7, 0.0, 1.7], [0.7, -3.2, -2.6], [0.2, 0.5, 0.2], [112.1, 140.3, -425.2], [0.0, -0.4, 0.6], [-1.6, 0.7, 1.2], [-0.4, -0.2, -0.8], [-0.3, 1.5, -1.0], [-0.1, 1.3, 1.2]]}

# C[Si](C)(C)[C@H](F)C[SiH3]

{"atoms": ["C", "Si", "C", "C", "C", "F", "C", "Si", "H", "H", "H", "H", "H", "H", "H", "H", "H", "H", "H", "H", "H", "H", "H"],
 "positions": [[1.145, 2.461, 0.253], [0.794, 0.648, 0.506], [0.125, 0.344, 2.221], [2.324, -0.378, 0.198], [-0.526, 0.115, -0.751], [-1.651, 0.96, -0.564], [-0.993, -1.327, -0.638], [-2.503, -1.703, -1.694], [0.233, 3.045, 0.369], [1.874, 2.824, 0.978], [1.542, 2.651, -0.745], [0.795, 0.763, 2.973], [0.015, -0.72, 2.431], [-0.851, 0.816, 2.342], [3.115, -0.108, 0.9], [2.123, -1.443, 0.322], [2.711, -0.223, -0.809], [-0.185, 0.302, -1.774], [-1.209, -1.584, 0.402], [-0.18, -1.982, -0.962], [-3.852, -1.052, -1.077], [-2.284, -1.181, -3.058], [-2.683, -3.168, -1.768]],
 "forces": [[0.5, -2.6, -2.3], [-0.2, 2.3, 2.5], [-0.5, -0.3, -0.7], [0.5, -3.2, 1.3], [-1.8, 2.0, 0.1], [2.8, -1.3, -0.2], [-6.2, 2.0, 2.3], [-146.4, 71.1, 70.1], [-1.3, 1.0, 0.0], [0.9, 0.2, 0.8], [-0.5, 0.2, 0.6], [0.3, -0.4, 0.2], [-0.3, 0.4, -0.1], [0.2, 0.2, -0.1], [-0.2, 0.3, -0.2], [0.1, 2.1, 0.2], [0.4, 0.3, -1.8], [-0.1, 0.4, -0.2], [0.5, -0.1, -0.5], [-0.1, -1.3, -1.9], [158.3, -77.3, -73.0], [-3.4, 1.8, 1.8], [-3.6, 2.3, 1.0]]}

# C=C[C@H](CC#N)OC/C=C\c1ccccc1

{"atoms": ["C", "C", "C", "C", "C", "N", "O", "C", "C", "C", "C", "C", "C", "C", "C", "C", "H", "H", "H", "H", "H", "H", "H", "H", "H", "H", "H", "H", "H", "H", "H"],
 "positions": [[-2.066, -0.645, 0.636], [-2.039, 0.658, 0.913], [-0.775, 1.412, 1.194], [-0.853, 2.153, 2.524], [0.425, 2.783, 2.856], [1.448, 3.252, 3.116], [-0.556, 2.411, 0.208], [-0.018, 1.872, -1.0], [1.436, 1.566, -0.815], [2.004, 0.353, -0.802], [1.328, -0.936, -1.038], [1.555, -1.99, -0.147], [0.905, -3.208, -0.303], [0.026, -3.398, -1.366], [-0.183, -2.369, -2.276], [0.466, -1.15, -2.117], [-1.159, -1.235, 0.613], [-2.996, -1.154, 0.421], [-2.951, 1.245, 0.91], [0.069, 0.715, 1.217], [-1.149, 1.392, 3.401], [-1.622, 2.923, 2.461], [-0.159, 2.649, -1.75], [-0.59, 0.993, -1.298], [2.053, 2.423, -0.57], [3.054, 0.29, -0.539], [2.238, -1.845, 0.68], [1.085, -4.008, 0.401], [-0.478, -4.346, -1.49], [-0.846, -2.517, -3.117], [0.32, -0.364, -2.844]],
 "forces": [[-2.7, 0.4, -0.6], [1.4, -0.3, -1.1], [-2.3, -9.8, 5.5], [-52.7, -142.5, 167.8], [-12.7, -10.2, 4.0], [6.1, 3.0, 0.8], [-0.8, 1.6, 2.2], [-0.2, 1.3, -1.1], [2.9, -0.5, 0.6], [-0.2, 2.0, 0.4], [-2.6, -1.7, -2.6], [-0.8, -2.4, -0.2], [0.3, 1.4, -0.2], [1.0, -2.0, 2.2], [-2.6, -1.1, -3.8], [3.4, 2.0, 4.0], [0.8, -0.2, -0.2], [1.1, 0.4, 0.6], [-0.2, -0.3, 0.4], [-0.7, 0.7, 0.0], [63.8, 163.7, -187.6], [-1.7, -6.5, 7.4], [0.1, -1.3, 1.5], [0.0, 0.6, 0.4], [-0.7, -1.0, -0.3], [-0.9, 0.4, -0.4], [0.3, 0.3, 0.4], [0.0, 0.3, 0.2], [0.2, 0.7, -0.3], [0.6, 0.2, 1.0], [-0.4, 1.1, -1.2]]}

# BCC(F)F

{"atoms": ["B", "C", "C", "F", "F", "H", "H", "H", "H", "H"],
 "positions": [[-0.491, -0.928, 1.04], [-0.527, 0.235, 0.003], [0.743, 0.454, -0.76], [0.607, 1.467, -1.659], [1.736, 0.827, 0.096], [0.445, -1.842, 0.994], [-1.354, -1.019, 1.851], [-1.318, -0.033, -0.711], [-0.847, 1.18, 0.446], [1.091, -0.424, -1.303]],
 "forces": [[135.4, -131.2, -8.0], [6.1, -3.5, -0.9], [4.5, -1.5, -1.8], [-1.3, 0.1, 0.4], [-1.9, 1.3, 0.4], [-145.5, 142.4, 5.8], [3.9, -5.5, 1.2], [-0.9, -0.9, 0.5], [0.3, -0.7, 1.8], [-0.6, -0.6, 0.6]]}

# COC/C=C(\O)COC

{"atoms": ["C", "O", "C", "C", "C", "O", "C", "O", "C", "H", "H", "H", "H", "H", "H", "H", "H", "H", "H", "H", "H"],
 "positions": [[0.959, 2.768, 0.918], [1.215, 1.568, 1.626], [1.705, 0.534, 0.771], [0.654, -0.026, -0.144], [-0.628, -0.153, 0.211], [-1.14, 0.245, 1.405], [-1.709, -0.718, -0.667], [-1.227, -1.389, -1.802], [-0.82, -2.71, -1.51], [0.617, 3.499, 1.644], [0.192, 2.621, 0.155], [1.873, 3.13, 0.441], [2.55, 0.917, 0.191], [2.088, -0.23, 1.451], [0.935, -0.354, -1.133], [-0.444, 0.75, 1.858], [-2.396, -1.444, 0.009], [-2.343, 0.098, -1.017], [-0.459, -3.144, -2.438], [-0.019, -2.729, -0.767], [-1.663, -3.3, -1.14]],
 "forces": [[2.2, 1.1, -0.7], [0.6, 0.0, 1.3], [0.7, -0.2, 0.9], [1.0, -0.5, -2.6], [-9.3, -9.8, 5.3], [1.1, 0.9, -0.4], [-116.3, -135.9, 112.1], [-11.7, 3.0, 16.4], [4.9, -1.7, -2.0], [-0.2, -0.3, 0.2], [-0.5, 0.2, -1.0], [-1.6, -0.3, 0.7], [-0.8, -0.8, -0.1], [-0.7, 1.0, -0.8], [-0.3, 0.1, 1.0], [0.3, 0.3, 0.4], [137.5, 148.3, -134.3], [-5.1, -7.1, 3.9], [0.1, 0.2, 0.1], [-1.8, 0.0, -0.1], [-0.1, 1.5, 0.2]]}

# O[C@@H](C[SiH3])[C@H](O)Cc1ccccc1

{"atoms": ["O", "C", "C", "Si", "C", "O", "C", "C", "C", "C", "C", "C", "C", "H", "H", "H", "H", "H", "H", "H", "H", "H", "H", "H", "H", "H", "H", "H", "H"],
 "positions": [[-1.602, 1.244, -2.432], [-0.328, 0.983, -1.857], [0.392, 2.287, -1.524], [0.215, 3.534, -2.915], [-0.509, 0.05, -0.669], [-1.368, 0.735, 0.236], [0.799, -0.355, 0.003], [0.547, -1.319, 1.13], [0.487, -0.875, 2.45], [0.187, -1.757, 3.486], [-0.058, -3.096, 3.212], [0.001, -3.551, 1.897], [0.299, -2.668, 0.867], [-2.182, 1.486, -1.703], [0.233, 0.447, -2.625], [-0.016, 2.71, -0.603], [1.455, 2.101, -1.349], [0.451, 2.871, -4.213], [-0.953, 4.098, -2.922], [1.231, 4.595, -2.743], [-1.015, -0.849, -1.038], [-1.552, 0.151, 0.975], [1.294, 0.539, 0.381], [1.45, -0.812, -0.746], [0.683, 0.167, 2.668], [0.148, -1.396, 4.505], [-0.29, -3.782, 4.013], [-0.185, -4.593, 1.676], [0.344, -3.028, -0.154]],
 "forces": [[-1.6, 1.8, -2.2], [2.9, 0.8, 1.5], [6.4, -3.3, -2.5], [410.7, -198.4, 1.2], [-0.3, 0.7, 0.3], [0.7, 3.3, -2.8], [2.5, 0.1, 1.2], [-0.9, 1.4, -1.6], [-0.4, -1.0, 2.8], [0.0, 1.9, -1.2], [1.1, 0.0, -4.5], [-0.3, 1.3, 2.8], [-0.3, -1.5, 2.0], [-0.3, -0.8, 1.1], [-0.5, 0.3, -0.1], [-0.7, 0.9, 2.1], [-1.1, -1.5, 1.6], [4.9, -2.4, -2.1], [-426.0, 203.9, -1.9], [5.9, -0.7, 0.7], [-0.6, -1.2, -0.1], [-1.1, -2.5, 3.1], [-0.8, -1.2, -0.7], [-0.6, 0.1, -0.1], [-0.3, -0.5, -0.2], [0.1, 0.1, -0.5], [-0.3, -1.2, 1.4], [0.3, 0.2, -0.4], [0.4, -0.4, -1.2]]}

# CS(=O)(=O)C=N

{"atoms": ["C", "S", "O", "O", "C", "N", "H", "H", "H", "H", "H"],
 "positions": [[-0.927, 0.166, 1.179], [-0.473, 0.251, -0.523], [-0.065, 1.593, -0.82], [-1.486, -0.405, -1.294], [1.014, -0.756, -0.613], [2.129, -0.259, -0.926], [-1.84, 0.75, 1.271], [-1.136, -0.974, 1.471], [-0.133, 0.597, 1.782], [0.875, -1.818, -0.43], [2.027, 0.751, -1.068]],
 "forces": [[-42.6, -226.5, 57.2], [-3.0, -15.7, 0.9], [0.4, 4.2, 1.8], [1.2, 2.1, -0.8], [-0.6, 0.3, -0.7], [-0.3, -1.2, 0.5], [-3.0, -8.1, 2.8], [45.9, 249.8, -64.2], [0.9, -6.7, 3.0], [0.4, 0.5, 0.0], [0.9, 1.3, -0.5]]}

# C=C(C)C/C(=N\O)c1ccncc1

{"atoms": ["C", "C", "C", "C", "C", "N", "O", "C", "C", "C", "N", "C", "C", "H", "H", "H", "H", "H", "H", "H", "H", "H", "H", "H", "H"],
 "positions": [[-1.648, -1.102, -1.185], [-1.629, -1.185, 0.145], [-2.857, -1.49, 0.95], [-0.378, -0.993, 0.968], [0.841, -0.611, 0.183], [1.673, -1.457, -0.303], [1.308, -2.772, -0.014], [1.143, 0.811, -0.088], [2.413, 1.227, -0.493], [2.632, 2.573, -0.737], [1.698, 3.521, -0.609], [0.488, 3.115, -0.224], [0.163, 1.79, 0.048], [-0.756, -0.891, -1.758], [-2.567, -1.256, -1.734], [-3.809, -1.653, 0.244], [-3.075, -0.678, 1.646], [-2.709, -2.391, 1.547], [-0.568, -0.225, 1.722], [-0.171, -1.918, 1.507], [2.013, -3.274, -0.429], [3.21, 0.508, -0.609], [3.612, 2.913, -1.048], [-0.265, 3.887, -0.127], [-0.846, 1.536, 0.338]],
 "forces": [[1.3, 0.2, -2.6], [-8.6, -2.3, -8.3], [-181.0, -31.0, -136.8], [-2.6, 2.9, 3.2], [-2.5, 0.6, 0.9], [1.6, -2.5, -1.1], [-0.7, 1.1, 0.6], [2.1, -0.7, 0.1], [-1.0, -4.0, 0.5], [3.2, 1.3, -0.9], [-1.8, 0.6, -0.2], [-0.1, 1.0, 0.4], [0.2, 1.5, -0.5], [0.9, 0.2, 0.6], [-0.2, 0.1, 0.9], [204.1, 35.4, 153.5], [-7.6, -0.7, -5.1], [-6.9, -2.1, -5.1], [0.9, -0.7, -0.3], [0.4, -1.1, 0.6], [0.9, -0.5, -0.7], [-1.4, 1.4, 0.3], [-0.2, 0.2, 0.3], [0.1, -0.6, 0.0], [-1.0, -0.3, 0.1]]}